Computed geometry (gas phase, Å, at the energy minimum)

35
C14H18O3
H 1.627 -3.228 -0.058
C 2.269 -0.582 -0.861
H -2.761 4.964 -1.251
H 3.294 -0.269 -1.062
C -0.582 1.817 -1.691
H 0.786 3.488 0.909
H -1.387 1.872 -2.407
H -1.600 -3.745 0.132
O -1.189 3.904 -0.598
H -0.790 -0.011 1.089
H -2.709 -1.541 0.588
H -1.901 4.092 -2.538
H -0.836 -3.679 1.740
C -2.262 4.037 -1.510
H -0.281 -1.098 2.405
H -2.603 -2.009 2.296
C 0.295 0.731 -1.729
C -1.189 -3.088 0.897
C 1.354 -2.471 0.691
O 2.977 -0.900 1.392
H -2.964 3.207 -1.416
H 1.954 -1.269 -1.646
C 0.661 2.707 0.173
C 1.346 0.616 -0.832
H 0.144 -0.036 -2.478
H 2.211 -2.423 2.391
C -2.040 -1.891 1.373
O 1.550 -2.995 1.976
H -0.248 -1.777 -0.569
C -0.399 2.808 -0.733
C -0.747 -1.046 1.422
C 2.274 -1.283 0.478
H 2.329 1.550 0.836
C 1.520 1.626 0.122
C -0.102 -2.077 0.470

Structure: COc1ccc(CC(=O)[C@@H](O)C2CCC2)cc1